**Computed electron affinities of radicals (gas phase, 298.15 K, ±2 kJ/mol)**

radical,anion,electron affinity (kJ/mol)
CCCNc1cccc(C[NH])c1,CCCNc1cccc(C[NH-])c1,93.4
CCC[N]c1cccc(CC)c1,CCC[N-]c1cccc(CC)c1,161.0
CCC[N]c1cccc(O)c1,CCC[N-]c1cccc(O)c1,169.7
CCC[N]c1cccc(CN)c1,CCC[N-]c1cccc(CN)c1,173.5
CCC[N]c1cccc(NC(C)=O)c1,CCC[N-]c1cccc(NC(C)=O)c1,177.0
[CH2]C(=O)Nc1cccc(NCCC)c1,[CH2-]C(=O)Nc1cccc(NCCC)c1,183.0
CCC[N]c1cccc(F)c1,CCC[N-]c1cccc(F)c1,185.5
CCC[N]c1cccc(Cl)c1,CCC[N-]c1cccc(Cl)c1,193.2
CCCNc1cccc([O])c1,CCCNc1cccc([O-])c1,208.7
CCCNc1cccc([N]C(C)=O)c1,CCCNc1cccc([N-]C(C)=O)c1,247.2